Enthalpies of isomers of C8H8O2S, computed (isolated molecules, 298.15 K, ±0.2 kcal/mol):

isomer: relative enthalpy (kcal/mol)
O=C(O)C/C=C/c1cccs1: 0.0
O=C(O)C/C=C\c1cccs1: 1.4